Tautomers (calculated, isolated molecules, 298.15 K, ±2 kJ/mol):

tautomer A: tautomer B, ΔH (A to B) (kJ/mol), ΔG (A to B) (kJ/mol)
CC(=O)CNC(=O)C(N)C#N: CC(=O)CNC(O)=C(N)C#N, 45, 48
CC(=O)CNC(=O)C(N)C#N: CC(O)=CNC(O)=C(N)C#N, 84, 90
CC(=O)CNC(=O)C(N)C#N: CC(=O)CNC(O)C(=N)C#N, 93, 96
CC(=O)CNC(=O)C(N)C#N: C=C(O)CNC(O)C(=N)C#N, 144, 149
O=CCC(=O)c1cccs1: O=C(C=CO)c1cccs1, -19, -14
O=CCC(=O)c1cccs1: O=CC=C(O)c1cccs1, -14, -8
O=CCOc1ccccc1: OC=COc1ccccc1, 20, 20
O=c1cc(-c2ccccc2)cc[nH]1: Oc1cc(-c2ccccc2)ccn1, -3, -3
C=Cc1nc(NC(C)=O)co1: C=Cc1nc(N=C(C)O)co1, 29, 33
C=Cc1nc(NC(C)=O)co1: C=Cc1nc(NC(=C)O)co1, 108, 109
N#CCc1c[nH]c(=O)nc1N: N#CCc1cnc(=O)[nH]c1N, 26, 26
N#CCc1c[nH]c(=O)nc1N: N#CCc1cnc(O)nc1N, -8, -7
N#CCc1c[nH]c(=O)nc1N: N#CCc1c[nH]c(O)nc1=N, 44, 44
N#CCc1c[nH]c(=O)nc1N: N#CCc1c[nH]c(=O)[nH]c1=N, -6, -6
C[Si](C)(C)C1C=CC([N+](=O)[O-])C=C1: C[Si](C)(C)C1C=CC(=[N+]([O-])O)C=C1, 2, 2
C=CCC#CCC=O: C=CCC#CC=CO, 5, 6